Snake of single atoms of H, O and Si, Si4H4O4, computed:

Start (Å):
Si -0.03 -0.09 0.07
O 0.77 1.20 0.06
H 1.85 1.90 0.00
Si 2.91 1.03 0.02
O 3.51 -0.19 0.01
H 4.33 -1.40 -0.08
Si 5.47 -1.87 -0.03
O 6.47 -0.92 0.07
H 7.03 0.46 0.02
Si 7.99 1.32 0.08
O 9.06 1.70 -0.02
H 9.87 0.64 -0.05

Relaxed: Si4H4O4
Energy released: 2785 kJ/mol, ±2%

Relaxed positions (Å):
Si 2.52 0.74 1.92
O 2.14 2.25 1.38
H 2.44 2.58 0.54
Si 3.91 -0.05 0.18
O 4.51 -1.59 0.43
H 5.95 -3.18 -0.96
Si 6.03 -2.03 -0.03
O 6.62 -0.72 -0.84
H 5.79 1.22 -2.27
Si 5.86 0.75 -0.88
O 6.70 1.93 -0.13
H 6.79 1.89 0.82